Conformers of CC(=O)N[C@H]1NC(=O)[C@@H]1Oc1ccccc1, computed (gas phase, atoms numbered as in the SMILES, hydrogens last, from a machine-learned potential, ±0.1 kcal/mol)

conformer	shape	relative energy (kcal/mol)
1	C1-C2-N4-C5 -176°; C2-N4-C5-N6 70°; C7-C9-O10-C11 90°; C9-O10-C11-C12 154°	0.00
2	C1-C2-N4-C5 -176°; C2-N4-C5-N6 69°; C7-C9-O10-C11 90°; C9-O10-C11-C12 -28°	0.12
3	C1-C2-N4-C5 -178°; C2-N4-C5-N6 119°; C7-C9-O10-C11 -178°; C9-O10-C11-C12 -170°	0.74
4	C1-C2-N4-C5 -172°; C2-N4-C5-N6 106°; C7-C9-O10-C11 -178°; C9-O10-C11-C12 -169°	0.76
5	C1-C2-N4-C5 177°; C2-N4-C5-N6 140°; C7-C9-O10-C11 -51°; C9-O10-C11-C12 -97°	1.76